Calculated reaction energies (isolated molecules, 298.15 K, from a machine-learned potential, ±0.7 kcal/mol)

reaction,type,reaction enthalpy (kcal/mol)
CP(C)COC(=O)CC=O + OO (hydrogen peroxide) ⇌ CP(C)COC(=O)CC(=O)O + O (water),oxidation of the C(=O)-H group with hydrogen peroxide,-88.4
CP(C)COC(=O)CS(C)=O + C (methane) ⇌ CC(=O)OCP(C)C + CS(C)=O (dimethyl sulfoxide),exchange of groups with methane,1.2
CS(=O)(=O)CC(=O)OCC(F)(F)F + C (methane) ⇌ CC(=O)OCC(F)(F)F + CS(C)(=O)=O (dimethyl sulfone),exchange of groups with methane,-1.6
CS(=O)(=O)CC(=O)OCC1CC1 + [H][H] (hydrogen) ⇌ CC(C)COC(=O)CS(C)(=O)=O,opening of the three-membered ring with hydrogen,-38.5
CS(=O)(=O)CC(=O)OCCC(=O)O + O (water) ⇌ CS(=O)(=O)CC(=O)O + O=C(O)CCO,hydrolysis of the C(=O)-O bond,4.6
CS(=O)(=O)CC(=O)OCCN + C (methane) ⇌ CCS(C)(=O)=O + NCCOC=O,exchange of groups with methane,7.6